Calculated electron affinities of radicals (gas phase, 298.15 K, ±2 kJ/mol)

| radical | anion | electron affinity (kJ/mol) |
| --- | --- | --- |
| CC(C)c1ccc([S])nn1 | CC(C)c1ccc([S-])nn1 | 271 |